Electron affinities of radicals, computed (isolated molecules, 298.15 K, machine-learned potential, ±0.5 kcal/mol)

radical: anion; electron affinity (kcal/mol)
COCC=NCC[O]: COCC=NCC[O-]; 52.8
COCC=N[CH]S(C)=O: COCC=N[CH-]S(C)=O; 45.4
[CH2]S(=O)CN=CCOC: [CH2-]S(=O)CN=CCOC; 47.0
[CH2]C(=O)C=NCCOC: [CH2-]C(=O)C=NCCOC; 50.7
COCN=CC([NH])=O: COCN=CC([NH-])=O; 76.6